Calculated conformers (gas phase, atoms numbered as in the SMILES, hydrogens last, ±0.1 kcal/mol)

OB(O)/C=C\[C@@H]1C[C@H]1Br:

conformer  shape                                                                   energy above the lowest (kcal/mol)
1          H10-O1-B2-O3 1°; O1-B2-O3-H11 -180°; O1-B2-C4-C5 3°; C4-C5-C6-C7 -147°  0.00
2          H10-O1-B2-O3 179°; O1-B2-O3-H11 0°; O1-B2-C4-C5 1°; C4-C5-C6-C7 -147°   2.54
3          H10-O1-B2-O3 1°; O1-B2-O3-H11 0°; O1-B2-C4-C5 2°; C4-C5-C6-C7 -146°     2.62

OB(O)/C=C/[C@@H]1C[C@@H]1OC(F)(F)F:

conformer  shape                                                                                        energy above the lowest (kcal/mol)
1          H14-O1-B2-O3 -1°; O1-B2-O3-H15 180°; O1-B2-C4-C5 -2°; C4-C5-C6-C7 -144°; C7-C8-O9-C10 -164°  0.00
2          H14-O1-B2-O3 180°; O1-B2-O3-H15 -1°; O1-B2-C4-C5 178°; C4-C5-C6-C7 -145°; C7-C8-O9-C10 85°   0.15
3          H14-O1-B2-O3 -176°; O1-B2-O3-H15 1°; O1-B2-C4-C5 14°; C4-C5-C6-C7 -141°; C7-C8-O9-C10 -165°  0.26

OB(O)/C=C/[C@@H]1C[C@H]1OC(F)(F)F:

conformer  shape                                                                                      energy above the lowest (kcal/mol)
1          H14-O1-B2-O3 0°; O1-B2-O3-H15 -180°; O1-B2-C4-C5 0°; C4-C5-C6-C7 -144°; C7-C8-O9-C10 -87°  0.00
2          H14-O1-B2-O3 0°; O1-B2-O3-H15 180°; O1-B2-C4-C5 2°; C4-C5-C6-C7 12°; C7-C8-O9-C10 155°     0.59
3          H14-O1-B2-O3 180°; O1-B2-O3-H15 0°; O1-B2-C4-C5 -180°; C4-C5-C6-C7 17°; C7-C8-O9-C10 -85°  1.06
4          H14-O1-B2-O3 0°; O1-B2-O3-H15 0°; O1-B2-C4-C5 -180°; C4-C5-C6-C7 -1°; C7-C8-O9-C10 156°    2.76
5          H14-O1-B2-O3 0°; O1-B2-O3-H15 0°; O1-B2-C4-C5 -179°; C4-C5-C6-C7 26°; C7-C8-O9-C10 -84°    3.33

OB(O)/C=C\[C@@H]1C[C@@H]1c1cccs1:

conformer  shape                                                                                         energy above the lowest (kcal/mol)
1          H14-O1-B2-O3 0°; O1-B2-O3-H15 179°; O1-B2-C4-C5 -3°; C4-C5-C6-C7 -146°; C7-C8-C9-C10 27°      0.00
2          H14-O1-B2-O3 180°; O1-B2-O3-H15 -1°; O1-B2-C4-C5 178°; C4-C5-C6-C7 -147°; C7-C8-C9-C10 -143°  0.42
3          H14-O1-B2-O3 -1°; O1-B2-O3-H15 174°; O1-B2-C4-C5 150°; C4-C5-C6-C7 -156°; C7-C8-C9-C10 -141°  1.83